# Computed enthalpies of isomers of C16H19N4O3P (isolated molecules, 298.15 K, from a machine-learned potential, ±1.4 kJ/mol)

isomer: enthalpy above the lowest of these (kJ/mol)
CC(=O)[C@@H]1[C@H](C)Nc2c(c(P(C)C)cc3nncnc23)[C@H]1C(=O)O: 6
CC(=O)[C@@H]1[C@@H](C)Nc2c(c(P(C)C)cc3nncnc23)[C@@H]1C(=O)O: 4
CC(=O)[C@@H]1[C@H](C(=O)O)c2c(P(C)C)cc3nncnc3c2N[C@@H]1C: 9
CC(=O)[C@H]1[C@H](C(=O)O)c2c(P(C)C)cc3nncnc3c2N[C@@H]1C: 0